**Computed conformers (isolated molecules, atoms numbered as in the SMILES, hydrogens last, from a machine-learned potential, ±0.4 kJ/mol)**

**CP(C)[C@@H]1C[C@@H]2[C@@H]1OCC[C@@H]2NN[C@H](O)c1ccc2cocc2c1**

conformer  shape                                                                                                                                                                 energy above the lowest (kJ/mol)
1          C1-P2-C4-C5 173°; C10-C11-N12-N13 169°; C11-N12-N13-C14 158°; N12-N13-C14-O15 -63°; N13-C14-O15-H44 48°; C5 on C6 equatorial; C4 on C7 equatorial; N12 on C11 axial   0.0
2          C1-P2-C4-C5 -85°; C10-C11-N12-N13 71°; C11-N12-N13-C14 -171°; N12-N13-C14-O15 -59°; N13-C14-O15-H44 -76°; C5 on C6 equatorial; C4 on C7 equatorial; N12 on C11 axial  1.0
3          C1-P2-C4-C5 -86°; C10-C11-N12-N13 -44°; C11-N12-N13-C14 -143°; N12-N13-C14-O15 -54°; N13-C14-O15-H44 66°; C5 on C6 equatorial; C4 on C7 equatorial; N12 on C11 axial  7.2
4          C1-P2-C4-C5 173°; C10-C11-N12-N13 61°; C11-N12-N13-C14 151°; N12-N13-C14-O15 -67°; N13-C14-O15-H44 47°; C5 on C6 equatorial; C4 on C7 equatorial; N12 on C11 axial    9.3
5          C1-P2-C4-C5 38°; C10-C11-N12-N13 72°; C11-N12-N13-C14 -148°; N12-N13-C14-O15 -55°; N13-C14-O15-H44 70°; C5 on C6 equatorial; C4 on C7 equatorial; N12 on C11 axial    11.5

**CP(C)[C@@H]1C[C@@H]2[C@H]1OCC[C@@H]2NN[C@@H](O)c1ccc2cocc2c1**

conformer  shape                                                                                                                                                           energy above the lowest (kJ/mol)
1          C1-P2-C4-C5 -81°; C10-C11-N12-N13 174°; C11-N12-N13-C14 148°; N12-N13-C14-O15 55°; N13-C14-O15-H44 -69°                                                         0.0
2          C1-P2-C4-C5 179°; C10-C11-N12-N13 66°; C11-N12-N13-C14 -141°; N12-N13-C14-O15 -49°; N13-C14-O15-H44 58°; C5 on C6 axial; C4 on C7 axial; N12 on C11 equatorial  0.2
3          C1-P2-C4-C5 179°; C10-C11-N12-N13 69°; C11-N12-N13-C14 -152°; N12-N13-C14-O15 61°; N13-C14-O15-H44 -46°; C5 on C6 axial; C4 on C7 axial; N12 on C11 equatorial  3.3
4          C1-P2-C4-C5 -78°; C10-C11-N12-N13 172°; C11-N12-N13-C14 157°; N12-N13-C14-O15 -59°; N13-C14-O15-H44 38°                                                         4.9

**CP(C)[C@@H]1C[C@@H]2C[C@@H](C=O)[C@H]2CCN1**

conformer  shape                               energy above the lowest (kJ/mol)
1          C1-P2-C4-C5 -179°; C7-C8-C9-O10 5°  0.0
2          C1-P2-C4-C5 -56°; C7-C8-C9-O10 4°   0.2
3          C1-P2-C4-C5 -164°; C7-C8-C9-O10 5°  1.3
4          C1-P2-C4-C5 80°; C7-C8-C9-O10 0°    6.5

**CP(C)[C@@H]1C[C@@H]2C[C@]2(C(F)F)C1**

conformer  shape                                 energy above the lowest (kJ/mol)
1          C1-P2-C4-C5 -71°; C7-C8-C9-F10 34°    0.0
2          C1-P2-C4-C5 -172°; C7-C8-C9-F10 153°  4.0
3          C1-P2-C4-C5 73°; C7-C8-C9-F10 -88°    9.4
4          C1-P2-C4-C5 52°; C7-C8-C9-F10 153°    10.2

**CP(C)[C@@H]1C[C@@H]2CC[C@@H](C#N)CCC[C@@H]2[C@H]1COc1ccccc1**

conformer  shape                                                                                 energy above the lowest (kJ/mol)
1          C1-P2-C4-C5 -57°; C15-C16-C17-O18 -61°; C16-C17-O18-C19 -75°; C17-O18-C19-C20 -11°    0.0
2          C1-P2-C4-C5 -169°; C15-C16-C17-O18 -66°; C16-C17-O18-C19 180°; C17-O18-C19-C20 -178°  0.7
3          C1-P2-C4-C5 -169°; C15-C16-C17-O18 59°; C16-C17-O18-C19 179°; C17-O18-C19-C20 2°      4.0
4          C1-P2-C4-C5 -170°; C15-C16-C17-O18 57°; C16-C17-O18-C19 180°; C17-O18-C19-C20 -1°     4.4
5          C1-P2-C4-C5 -49°; C15-C16-C17-O18 -66°; C16-C17-O18-C19 178°; C17-O18-C19-C20 -177°   5.5

**CP(C)[C@@H]1C[C@@H]2CC[C@@H](C#N)CCC[C@H]2[C@@H]1COc1ccccc1**

conformer  shape                                                                                 energy above the lowest (kJ/mol)
1          C1-P2-C4-C5 -167°; C15-C16-C17-O18 165°; C16-C17-O18-C19 172°; C17-O18-C19-C20 6°     0.0
2          C1-P2-C4-C5 -60°; C15-C16-C17-O18 58°; C16-C17-O18-C19 -175°; C17-O18-C19-C20 -1°     1.8
3          C1-P2-C4-C5 -165°; C15-C16-C17-O18 -56°; C16-C17-O18-C19 -173°; C17-O18-C19-C20 -10°  3.7
4          C1-P2-C4-C5 -169°; C15-C16-C17-O18 58°; C16-C17-O18-C19 -175°; C17-O18-C19-C20 176°   8.5
5          C1-P2-C4-C5 -58°; C15-C16-C17-O18 166°; C16-C17-O18-C19 172°; C17-O18-C19-C20 5°      9.2